Computed bond dissociation enthalpies (gas phase, 298.15 K, some bonds left out, ±0.02 eV):

CC(=O)NCNCC=O:

bond,radicals formed,bond dissociation enthalpy (eV)
C-C,[CH3] (methyl radical) + O=[C]NCNCC=O,3.858
C-N,C[C]=O (acetyl radical) + [NH]CNCC=O,4.324
C-N,CC([NH])=O + [CH2]NCC=O,4.018
C-N,[CH2]NC(C)=O + [NH]CC=O,3.530
C-N,CC(=O)NC[NH] + [CH2]C=O,3.414
C-H,[CH2]C(=O)NCNCC=O + [H] (hydrogen atom),4.343
N-H,CC(=O)[N]CNCC=O + [H] (hydrogen atom),4.764
C-H,CC(=O)N[CH]NCC=O + [H] (hydrogen atom),4.118
N-H,CC(=O)NC[N]CC=O + [H] (hydrogen atom),4.315
C-H,CC(=O)NCNC[C]=O + [H] (hydrogen atom),3.893

CC(=O)NCNCCN:

bond,radicals formed,bond dissociation enthalpy (eV)
C-C,[CH3] (methyl radical) + NCCNCN[C]=O,3.798
C-N,C[C]=O (acetyl radical) + [NH]CNCCN,4.230
C-N,CC([NH])=O + [CH2]NCCN,3.933
C-N,[CH2]NC(C)=O + [NH]CCN,3.443
C-N,CC(=O)NC[NH] + [CH2]CN,3.707
C-N,[CH2]CNCNC(C)=O + [NH2] (amino radical),3.751
C-H,[CH2]C(=O)NCNCCN + [H] (hydrogen atom),4.264
N-H,CC(=O)[N]CNCCN + [H] (hydrogen atom),4.664
C-H,CC(=O)N[CH]NCCN + [H] (hydrogen atom),4.011
N-H,CC(=O)NC[N]CCN + [H] (hydrogen atom),4.162
C-H,CC(=O)NCN[CH]CN + [H] (hydrogen atom),3.896
C-H,CC(=O)NCNC[CH]N + [H] (hydrogen atom),3.994
N-H,CC(=O)NCNCC[NH] + [H] (hydrogen atom),4.334

CC(=O)NCNCCO:

bond,radicals formed,bond dissociation enthalpy (eV)
C-C,[CH3] (methyl radical) + O=[C]NCNCCO,3.887
C-N,C[C]=O (acetyl radical) + [NH]CNCCO,4.250
C-N,CC([NH])=O + [CH2]NCCO,3.940
C-N,[CH2]NC(C)=O + [NH]CCO,3.436
C-N,CC(=O)NC[NH] + [CH2]CO,3.721
C-O,[CH2]CNCNC(C)=O + [OH] (hydroxyl radical),4.139
C-H,[CH2]C(=O)NCNCCO + [H] (hydrogen atom),4.262
N-H,CC(=O)[N]CNCCO + [H] (hydrogen atom),4.715
C-H,CC(=O)N[CH]NCCO + [H] (hydrogen atom),3.931
N-H,CC(=O)NC[N]CCO + [H] (hydrogen atom),4.163
C-H,CC(=O)NCN[CH]CO + [H] (hydrogen atom),4.059
C-H,CC(=O)NCNC[CH]O + [H] (hydrogen atom),3.978
O-H,CC(=O)NCNCC[O] + [H] (hydrogen atom),4.627

CC(=O)NCNCCl:

bond,radicals formed,bond dissociation enthalpy (eV)
C-C,[CH3] (methyl radical) + O=[C]NCNCCl,3.890
C-N,C[C]=O (acetyl radical) + [NH]CNCCl,4.264
C-N,CC([NH])=O + [CH2]NCCl,4.059
C-N,[CH2]NC(C)=O + [NH]CCl,3.654
C-N,CC(=O)NC[NH] + [CH2]Cl,3.825
C-H,[CH2]C(=O)NCNCCl + [H] (hydrogen atom),4.362
N-H,CC(=O)[N]CNCCl + [H] (hydrogen atom),4.707
C-H,CC(=O)N[CH]NCCl + [H] (hydrogen atom),4.203
N-H,CC(=O)NC[N]CCl + [H] (hydrogen atom),4.472
C-H,CC(=O)NCN[CH]Cl + [H] (hydrogen atom),4.148